# Effects of one substituent, computed (isolated molecules, 298.15 K, machine-learned potential, ±0.5 kcal/mol)

## Bond dissociation enthalpy

substituent,molecule,product,bond dissociation enthalpy (kcal/mol)
acetamido,CC(=O)NC(C)CBr,CC(=O)N[CH]CBr + [CH3],81.5
tert-butyl,CC(CBr)C(C)(C)C,[CH3] + CC(C)(C)[CH]CBr,83.0
carbamoyl,CC(CBr)C(N)=O,[CH3] + NC(=O)[CH]CBr,83.4
cyclopropyl,CC(CBr)C1CC1,[CH3] + BrC[CH]C1CC1,83.6
ethyl,CCC(C)CBr,CC[CH]CBr + [CH3],85.7

## Deprotonation enthalpy

substituent,molecule,product,deprotonation enthalpy (kcal/mol)
trifluoromethoxy,O=CC(COC(F)(F)F)c1ccncc1,O=C[C-](COC(F)(F)F)c1ccncc1,328.0
cyano,N#CCC(C=O)c1ccncc1,N#CC[C-](C=O)c1ccncc1,328.6
hydroxy,O=CC(CO)c1ccncc1,O=C[C-](CO)c1ccncc1,334.5
isopropenyl,C=C(C)CC(C=O)c1ccncc1,C=C(C)C[C-](C=O)c1ccncc1,336.2
H,CC(C=O)c1ccncc1,C[C-](C=O)c1ccncc1,339.5

## Hydrogenation of the C=O bond with [H][H]

substituent,molecule,product,reaction enthalpy (kcal/mol)
bromo,NCCC(=O)c1cccc(Br)c1,NCCC(O)c1cccc(Br)c1,-14.8
acetoxy,CC(=O)Oc1cccc(C(=O)CCN)c1,CC(=O)Oc1cccc(C(O)CCN)c1,-14.3
vinyl,C=Cc1cccc(C(=O)CCN)c1,C=Cc1cccc(C(O)CCN)c1,-13.8
benzyl,NCCC(=O)c1cccc(Cc2ccccc2)c1,NCCC(O)c1cccc(Cc2ccccc2)c1,-13.4
methoxy,COc1cccc(C(=O)CCN)c1,COc1cccc(C(O)CCN)c1,-11.3